Calculated effects of one substituent (gas phase, 298.15 K, machine-learned potential, ±0.5 kcal/mol):

Bond dissociation enthalpy

substituent,molecule,product,bond dissociation enthalpy (kcal/mol)
isopropyl,CC(C)CNS(C)(=O)=O,CC(C)CN[S](=O)=O + [CH3],74.0
aminomethyl,CS(=O)(=O)NCCN,[CH3] + NCCN[S](=O)=O,74.0
tert-butyl,CC(C)(C)CNS(C)(=O)=O,CC(C)(C)CN[S](=O)=O + [CH3],74.1
vinyl,C=CCNS(C)(=O)=O,C=CCN[S](=O)=O + [CH3],74.1
methyl,CCNS(C)(=O)=O,CCN[S](=O)=O + [CH3],74.1
H,CNS(C)(=O)=O,CN[S](=O)=O + [CH3],74.1
acetoxy,CC(=O)OCNS(C)(=O)=O,CC(=O)OCN[S](=O)=O + [CH3],74.4
acetyl,CC(=O)CNS(C)(=O)=O,CC(=O)CN[S](=O)=O + [CH3],74.5
hydroxymethyl,CS(=O)(=O)NCCO,[CH3] + O=[S](=O)NCCO,74.6
methoxycarbonyl,COC(=O)CNS(C)(=O)=O,COC(=O)CN[S](=O)=O + [CH3],74.7
formyl,CS(=O)(=O)NCC=O,[CH3] + O=CCN[S](=O)=O,74.8
ethynyl,C#CCNS(C)(=O)=O,C#CCN[S](=O)=O + [CH3],74.8
benzyl,CS(=O)(=O)NCCc1ccccc1,[CH3] + O=[S](=O)NCCc1ccccc1,74.8
carboxy,CS(=O)(=O)NCC(=O)O,[CH3] + O=C(O)CN[S](=O)=O,74.9
phenyl,CS(=O)(=O)NCc1ccccc1,[CH3] + O=[S](=O)NCc1ccccc1,74.9
methylthio,CSCNS(C)(=O)=O,CSCN[S](=O)=O + [CH3],75.1
trifluoromethyl,CS(=O)(=O)NCC(F)(F)F,[CH3] + O=[S](=O)NCC(F)(F)F,75.6
bromo,CS(=O)(=O)NCBr,[CH3] + O=[S](=O)NCBr,75.9
nitro,CS(=O)(=O)NC[N+](=O)[O-],[CH3] + O=[N+]([O-])CN[S](=O)=O,76.3
fluoro,CS(=O)(=O)NCF,[CH3] + O=[S](=O)NCF,76.4

substituent,molecule,product,bond dissociation enthalpy (kcal/mol)
vinyl,C=CCNC(=O)COO,C=C[CH]NC(=O)COO + [H],79.4
cyano,N#CCNC(=O)COO,N#C[CH]NC(=O)COO + [H],84.8
methoxycarbonyl,COC(=O)CNC(=O)COO,COC(=O)[CH]NC(=O)COO + [H],85.4
aminomethyl,NCCNC(=O)COO,NC[CH]NC(=O)COO + [H],92.5
dimethylamino,CN(C)CNC(=O)COO,CN(C)[CH]NC(=O)COO + [H],93.4
H,CNC(=O)COO,[CH2]NC(=O)COO + [H],93.6
benzyl,O=C(COO)NCCc1ccccc1,O=C(COO)N[CH]Cc1ccccc1 + [H],93.7
hydroxymethyl,O=C(COO)NCCO,O=C(COO)N[CH]CO + [H],93.9

Esterification with methanol with CO

substituent,molecule,product,reaction enthalpy (kcal/mol)
cyano,N#CC(Nc1cccs1)C(=O)O,COC(=O)C(C#N)Nc1cccs1 + O,-6.1
dihydroxyboryl,O=C(O)C(Nc1cccs1)B(O)O,COC(=O)C(Nc1cccs1)B(O)O + O,-5.4
H,O=C(O)CNc1cccs1,COC(=O)CNc1cccs1 + O,-5.2
methylthio,CSC(Nc1cccs1)C(=O)O,COC(=O)C(Nc1cccs1)SC + O,-3.6
carboxy,O=C(O)C(Nc1cccs1)C(=O)O,COC(=O)C(Nc1cccs1)C(=O)O + O,-3.3
carbamoyl,NC(=O)C(Nc1cccs1)C(=O)O,COC(=O)C(Nc1cccs1)C(N)=O + O,-1.5